Distorted molecules, computed positions (Å) and forces (kJ/mol/Å, ±0.9). Atoms in the order of the SMILES, hydrogens last

C=CCC(=O)Br:

Energy above the relaxed shape: 52.0 kJ/mol

| atom | x (Å) | y (Å) | z (Å) | Fx (kJ/mol/Å) | Fy (kJ/mol/Å) | Fz (kJ/mol/Å) |
| --- | --- | --- | --- | --- | --- | --- |
| C1 | -0.767 | 1.086 | -1.403 | 153.1 | -178.3 | 163.0 |
| C2 | 0.156 | 0.753 | -0.452 | -156.6 | 319.1 | -125.5 |
| C3 | 0.392 | -0.580 | 0.069 | -59.3 | 27.4 | -66.7 |
| C4 | 0.202 | -0.724 | 1.506 | -65.2 | 308.6 | 506.1 |
| O5 | -0.025 | 0.151 | 2.390 | 74.8 | -327.8 | -386.4 |
| Br6 | 0.526 | -2.536 | 2.099 | -8.1 | -12.8 | 0.1 |
| H7 | -0.976 | 2.061 | -1.692 | 7.9 | 165.2 | -30.3 |
| H8 | -1.340 | 0.359 | -1.918 | -44.7 | -80.3 | -20.6 |
| H9 | 0.679 | 1.629 | -0.026 | -8.7 | -80.0 | 3.3 |
| H10 | -0.257 | -1.266 | -0.437 | -18.3 | -66.6 | -23.6 |
| H11 | 1.395 | -0.836 | -0.129 | 125.0 | -74.4 | -19.4 |

Bond to hydrogen, length, relaxed length, force on H away from its neighbour:
C1–H7 1.038 1.080 162.0
C1–H8 1.059 1.082 89.3
C2–H9 1.106 1.083 -66.2
C3–H10 1.071 1.091 64.9
C3–H11 1.054 1.094 140.7

FC(F)NC(=S)NCCl:

Energy above the relaxed shape: 161.4 kJ/mol

| atom | x (Å) | y (Å) | z (Å) | Fx (kJ/mol/Å) | Fy (kJ/mol/Å) | Fz (kJ/mol/Å) |
| --- | --- | --- | --- | --- | --- | --- |
| F1 | -0.006 | 2.406 | -1.676 | -420.6 | 181.8 | -687.0 |
| C2 | 0.543 | 1.963 | -0.699 | 846.3 | -62.7 | 398.2 |
| F3 | 0.382 | 2.947 | 0.217 | -42.2 | -17.8 | 176.5 |
| N4 | 0.197 | 0.683 | -0.370 | -645.9 | -42.8 | 85.5 |
| C5 | 0.846 | -0.153 | 0.441 | 128.9 | -101.9 | -50.4 |
| S6 | 2.451 | -0.034 | 0.789 | -7.2 | -11.6 | 53.0 |
| N7 | 0.069 | -1.236 | 0.722 | 260.3 | -248.9 | 183.6 |
| C8 | -1.082 | -1.696 | 0.137 | -194.1 | -1.0 | 79.3 |
| Cl9 | -2.444 | -0.900 | 1.028 | -115.4 | 45.6 | 15.4 |
| H10 | 1.705 | 1.878 | -0.854 | -176.6 | 36.9 | 26.2 |
| H11 | -0.898 | 0.581 | -0.170 | 262.0 | 59.2 | -77.6 |
| H12 | 0.515 | -1.983 | 1.265 | 19.1 | 107.2 | -15.2 |
| H13 | -1.187 | -1.332 | -0.844 | -20.4 | -18.9 | -134.3 |
| H14 | -1.359 | -2.759 | 0.318 | 105.6 | 74.8 | -53.2 |

Bond to hydrogen, length, relaxed length, force on H away from its neighbour:
C2–H10 1.175 1.083 -180.7
N4–H11 1.118 1.011 -275.9
N7–H12 1.026 1.004 -77.8
C8–H13 1.052 1.085 120.8
C8–H14 1.113 1.082 -106.3

C=CC[C@H](N)B(O)O:

Energy above the relaxed shape: 465.8 kJ/mol

| atom | x (Å) | y (Å) | z (Å) | Fx (kJ/mol/Å) | Fy (kJ/mol/Å) | Fz (kJ/mol/Å) |
| --- | --- | --- | --- | --- | --- | --- |
| C1 | 1.348 | -2.595 | 0.440 | 627.5 | 803.2 | 106.8 |
| C2 | 1.265 | -1.225 | 0.726 | 597.2 | -434.1 | -249.6 |
| C3 | 0.108 | -0.502 | 0.796 | -545.4 | 60.5 | -254.4 |
| C4 | -0.333 | 0.356 | -0.424 | 436.9 | 248.9 | -100.4 |
| N5 | 0.806 | 1.533 | -0.661 | -233.5 | -358.5 | -724.8 |
| B6 | -1.778 | 1.055 | -0.356 | 1394.8 | 1009.6 | -681.6 |
| O7 | -2.560 | 0.314 | 0.060 | -1403.6 | -526.7 | 474.4 |
| O8 | -1.772 | 2.446 | -0.893 | -120.5 | -215.7 | 96.9 |
| H9 | 2.322 | -3.004 | 0.314 | 50.6 | -25.2 | -17.3 |
| H10 | 0.631 | -3.176 | 0.438 | -686.9 | -518.9 | 2.4 |
| H11 | 2.295 | -0.707 | 0.543 | -189.1 | -58.2 | 81.1 |
| H12 | 0.020 | 0.116 | 1.602 | -13.6 | 160.5 | 240.8 |
| H13 | -0.775 | -1.166 | 0.781 | 36.7 | -24.9 | 78.2 |
| H14 | -0.071 | -0.106 | -1.369 | -90.2 | -96.7 | -5.7 |
| H15 | 1.706 | 1.137 | -0.971 | -83.4 | -8.7 | 11.2 |
| H16 | 0.934 | 1.786 | 0.173 | 153.6 | 308.7 | 811.1 |
| H17 | -3.434 | 0.882 | 0.017 | 131.5 | -203.3 | 47.5 |
| H18 | -0.926 | 2.775 | -1.280 | -62.7 | -120.5 | 83.4 |

Bond to hydrogen, length, relaxed length, force on H away from its neighbour:
C1–H9 1.064 1.081 58.1
C1–H10 0.923 1.083 860.4
C2–H11 1.167 1.085 -205.4
C3–H12 1.019 1.096 288.8
C3–H13 1.105 1.090 -15.4
C4–H14 1.084 1.097 24.4
N5–H15 1.031 1.012 -72.8
N5–H16 0.881 1.014 878.9
O7–H17 1.043 0.961 -222.8
O8–H18 0.987 0.967 -126.6

CO[C@H]1O[C@H]1c1ccc([N+](=O)[O-])cc1:

Energy above the relaxed shape: 32.3 kJ/mol

| atom | x (Å) | y (Å) | z (Å) | Fx (kJ/mol/Å) | Fy (kJ/mol/Å) | Fz (kJ/mol/Å) |
| --- | --- | --- | --- | --- | --- | --- |
| C1 | 0.424 | 3.207 | 1.783 | -36.3 | -91.1 | 37.0 |
| O2 | 0.534 | 1.762 | 1.552 | 341.8 | 432.0 | -355.6 |
| C3 | -0.168 | 1.036 | 2.295 | -226.8 | -233.1 | 301.2 |
| O4 | -1.537 | 0.881 | 1.952 | -50.5 | -22.9 | 0.6 |
| C5 | -0.651 | -0.241 | 1.774 | -19.7 | -17.4 | 8.0 |
| C6 | -0.369 | -0.678 | 0.385 | -2.1 | 4.3 | 4.3 |
| C7 | -0.689 | 0.123 | -0.711 | 2.8 | -3.4 | 0.6 |
| C8 | -0.402 | -0.307 | -1.998 | -1.3 | 3.6 | 0.7 |
| C9 | 0.209 | -1.540 | -2.166 | 1.5 | -2.8 | -4.1 |
| N10 | 0.518 | -1.996 | -3.527 | -0.4 | -2.8 | 0.3 |
| O11 | 0.212 | -1.262 | -4.454 | 0.7 | 0.3 | -0.3 |
| O12 | 1.061 | -3.085 | -3.650 | -0.8 | 2.6 | 0.6 |
| C13 | 0.534 | -2.360 | -1.098 | 0.0 | -0.5 | 2.5 |
| C14 | 0.233 | -1.919 | 0.183 | 2.4 | -1.8 | -1.3 |
| H15 | 0.673 | 3.411 | 2.827 | -1.4 | 0.0 | -5.7 |
| H16 | 1.103 | 3.750 | 1.136 | 8.1 | -41.3 | -11.6 |
| H17 | -0.603 | 3.518 | 1.587 | 6.6 | -4.0 | -0.3 |
| H18 | 0.005 | 1.173 | 3.360 | -21.0 | -21.6 | 25.8 |
| H19 | -0.813 | -1.045 | 2.484 | -1.5 | -1.5 | -1.9 |
| H20 | -1.166 | 1.076 | -0.545 | -1.6 | 0.8 | 0.4 |
| H21 | -0.642 | 0.291 | -2.862 | 0.1 | -0.5 | 0.0 |
| H22 | 1.004 | -3.314 | -1.278 | -0.4 | 0.3 | 0.1 |
| H23 | 0.469 | -2.546 | 1.033 | -0.3 | 0.4 | -1.0 |

Bond to hydrogen, length, relaxed length, force on H away from its neighbour:
C1–H15 1.092 1.092 -5.8
C1–H16 1.084 1.084 -8.7
C1–H17 1.091 1.091 -7.3
C3–H18 1.088 1.088 19.2
C5–H19 1.085 1.085 0.1
C7–H20 1.079 1.079 1.5
C8–H21 1.078 1.078 -0.3
C13–H22 1.079 1.079 -0.5
C14–H23 1.082 1.082 -1.1

NCF:

Energy above the relaxed shape: 110.9 kJ/mol

| atom | x (Å) | y (Å) | z (Å) | Fx (kJ/mol/Å) | Fy (kJ/mol/Å) | Fz (kJ/mol/Å) |
| --- | --- | --- | --- | --- | --- | --- |
| N1 | 0.301 | 0.746 | 0.402 | 107.1 | 52.8 | 264.1 |
| C2 | -0.346 | -0.339 | -0.068 | -112.4 | 155.4 | -870.0 |
| F3 | 0.346 | -1.468 | -0.389 | 86.5 | -114.7 | 109.5 |
| H4 | 1.144 | 1.015 | -0.082 | -13.5 | -20.9 | -19.6 |
| H5 | 0.530 | 0.491 | 1.350 | 53.5 | 80.2 | 53.3 |
| H6 | -1.297 | -0.538 | 0.273 | -147.1 | -69.4 | 173.7 |
| H7 | -0.631 | 0.032 | -1.284 | 25.9 | -83.5 | 289.0 |

Bond to hydrogen, length, relaxed length, force on H away from its neighbour:
N1–H4 1.009 1.009 -7.5
N1–H5 1.008 1.008 42.0
C2–H6 1.030 1.086 206.8
C2–H7 1.303 1.086 -299.2

CC(=O)ON(C(=O)O)c1ccc(C(F)(F)F)cc1:

Energy above the relaxed shape: 258.6 kJ/mol

| atom | x (Å) | y (Å) | z (Å) | Fx (kJ/mol/Å) | Fy (kJ/mol/Å) | Fz (kJ/mol/Å) |
| --- | --- | --- | --- | --- | --- | --- |
| C1 | 2.267 | 3.224 | 0.817 | -292.1 | -67.3 | 265.9 |
| C2 | 2.088 | 1.774 | 0.560 | 27.8 | -34.3 | 202.6 |
| O3 | 2.455 | 0.881 | 1.287 | -23.5 | 52.9 | -107.3 |
| O4 | 1.380 | 1.628 | -0.573 | 10.4 | -82.0 | -118.7 |
| N5 | 1.250 | 0.278 | -0.959 | -177.3 | -21.5 | 74.4 |
| C6 | 2.366 | -0.317 | -1.486 | -815.3 | -1085.2 | -71.7 |
| O7 | 2.300 | -1.621 | -1.885 | 73.8 | 592.0 | 196.1 |
| O8 | 3.267 | 0.428 | -1.668 | 873.7 | 421.5 | -181.1 |
| C9 | -0.043 | -0.291 | -0.500 | 357.4 | -275.2 | -164.6 |
| C10 | -0.974 | 0.557 | -0.036 | -162.3 | -30.8 | 80.2 |
| C11 | -2.158 | 0.084 | 0.462 | 209.9 | -626.2 | -207.2 |
| C12 | -2.374 | -1.387 | 0.355 | -192.0 | 246.2 | 139.1 |
| C13 | -3.728 | -2.009 | 0.835 | 144.9 | 502.6 | -160.0 |
| F14 | -4.293 | -1.137 | 1.740 | 6.9 | -110.2 | -39.5 |
| F15 | -4.561 | -2.073 | -0.209 | -46.6 | -25.1 | 7.4 |
| F16 | -3.570 | -3.151 | 1.326 | -13.8 | -288.3 | 156.2 |
| C17 | -1.432 | -2.239 | -0.125 | 96.4 | -7.6 | 33.1 |
| C18 | -0.215 | -1.704 | -0.550 | -152.5 | 184.2 | 69.6 |
| H19 | 1.330 | 3.792 | 0.700 | 32.0 | -35.3 | -24.8 |
| H20 | 2.570 | 3.354 | 1.845 | 20.1 | -8.0 | 17.1 |
| H21 | 2.964 | 3.592 | 0.212 | 271.6 | 157.0 | -249.2 |
| H22 | 4.067 | -0.092 | -2.014 | -161.4 | 91.5 | 54.9 |
| H23 | -0.812 | 1.566 | -0.038 | 44.2 | 226.0 | 0.1 |
| H24 | -2.916 | 0.635 | 0.758 | -307.1 | 260.5 | 147.0 |
| H25 | -1.564 | -3.319 | 0.002 | 6.6 | 44.2 | -46.7 |
| H26 | 0.516 | -2.361 | -0.851 | 168.2 | -81.5 | -72.9 |

Bond to hydrogen, length, relaxed length, force on H away from its neighbour:
C1–H19 1.102 1.088 -42.8
C1–H20 1.080 1.084 21.0
C1–H21 0.994 1.087 400.4
O8–H22 1.015 0.965 -192.8
C10–H23 1.022 1.078 230.1
C11–H24 0.983 1.079 427.2
C17–H25 1.095 1.079 -49.8
C18–H26 1.028 1.075 193.1